**Conformers (calculated, isolated molecules, atoms numbered as in the SMILES, hydrogens last, ±0.1 kcal/mol)**

O=C[C@@H]1C[C@@H]2C[C@H](Cl)C[C@]2(C(=O)O)[C@@H](C(=O)N[C@H]2CCCNC2)S1:

conformer: shape | ΔE (kcal/mol)
1: O1-C2-C3-C4 -2°; C9-C10-C11-O12 119°; C10-C11-O13-H35 -8°; C10-C14-C15-O16 10°; C14-C15-N17-C18 -178°; hydrogen bond O13-H···O16 1.67 Å | 0.00
2: O1-C2-C3-C4 22°; C9-C10-C11-O12 23°; C10-C11-O13-H35 -179°; C10-C14-C15-O16 -19°; C14-C15-N17-C18 176° | 0.77
3: O1-C2-C3-C4 20°; C9-C10-C11-O12 138°; C10-C11-O13-H35 -174°; C10-C14-C15-O16 88°; C14-C15-N17-C18 177° | 3.45
4: O1-C2-C3-C4 128°; C9-C10-C11-O12 38°; C10-C11-O13-H35 180°; C10-C14-C15-O16 -7°; C14-C15-N17-C18 178° | 3.84
5: O1-C2-C3-C4 -7°; C9-C10-C11-O12 -6°; C10-C11-O13-H35 -178°; C10-C14-C15-O16 -87°; C14-C15-N17-C18 -173° | 3.85

CC(=O)O[C@@H]1CC(=O)N(CO)C1:

1: C1-C2-O4-C5 179°; C2-O4-C5-C6 -169°; C7-N9-C10-O11 69°; N9-C10-O11-H21 -71° | 0.00
2: C1-C2-O4-C5 180°; C2-O4-C5-C6 -79°; C7-N9-C10-O11 70°; N9-C10-O11-H21 -72° | 0.31
3: C1-C2-O4-C5 -180°; C2-O4-C5-C6 -171°; C7-N9-C10-O11 -89°; N9-C10-O11-H21 72° | 0.52
4: C1-C2-O4-C5 -180°; C2-O4-C5-C6 -75°; C7-N9-C10-O11 -69°; N9-C10-O11-H21 72° | 0.87
5: C1-C2-O4-C5 180°; C2-O4-C5-C6 -80°; C7-N9-C10-O11 -97°; N9-C10-O11-H21 70° | 1.00

COCC(C)COC:

1: C1-O2-C3-C4 177°; O2-C3-C4-C5 60°; C3-C4-C6-O7 -61°; C4-C6-O7-C8 177° | 0.00
2: C1-O2-C3-C4 -178°; O2-C3-C4-C5 177°; C3-C4-C6-O7 179°; C4-C6-O7-C8 -178° | 0.38
3: C1-O2-C3-C4 -177°; O2-C3-C4-C5 65°; C3-C4-C6-O7 -60°; C4-C6-O7-C8 -178° | 0.59
4: C1-O2-C3-C4 -179°; O2-C3-C4-C5 62°; C3-C4-C6-O7 174°; C4-C6-O7-C8 179° | 1.09
5: C1-O2-C3-C4 179°; O2-C3-C4-C5 63°; C3-C4-C6-O7 57°; C4-C6-O7-C8 73° | 1.29

C#Cc1cccc(C2CC2)n1:

1: C6-C7-C8-C9 145° | 0.00
2: C6-C7-C8-C9 35° | 1.88

c1ccc(C2CCOCC2)cc1:

1: C3-C4-C5-C6 62°; C4 on C5 equatorial | 0.00
2: C3-C4-C5-C6 66° | 5.86
3: C3-C4-C5-C6 57° | 7.27

COC(=O)c1cc(CC(C)=O)on1:

1: C1-O2-C3-O4 0°; O2-C3-C5-C6 -180°; C6-C7-C8-C9 89°; C7-C8-C9-C10 45° | 0.00
2: C1-O2-C3-O4 0°; O2-C3-C5-C6 -179°; C6-C7-C8-C9 90°; C7-C8-C9-C10 74° | 0.19
3: C1-O2-C3-O4 -1°; O2-C3-C5-C6 179°; C6-C7-C8-C9 99°; C7-C8-C9-C10 169° | 0.61
4: C1-O2-C3-O4 0°; O2-C3-C5-C6 -1°; C6-C7-C8-C9 85°; C7-C8-C9-C10 69° | 1.16